Conformers (computed, isolated molecules, atoms numbered as in the SMILES, hydrogens last, machine-learned potential, ±0.1 kcal/mol)

OB(O)[C@@H]1CCCCN1:

conformer: shape | energy above the lowest (kcal/mol)
1: H10-O1-B2-O3 1°; O1-B2-O3-H11 -179°; O1-B2-C4-C5 -33°; B2 on C4 equatorial; hydrogen bond O3-H···N9 2.21 Å | 0.00
2: H10-O1-B2-O3 -1°; O1-B2-O3-H11 178°; O1-B2-C4-C5 88°; B2 on C4 equatorial | 3.75
3: H10-O1-B2-O3 1°; O1-B2-O3-H11 1°; O1-B2-C4-C5 -29°; B2 on C4 equatorial | 5.38
4: H10-O1-B2-O3 -1°; O1-B2-O3-H11 -2°; O1-B2-C4-C5 -83°; B2 on C4 equatorial | 6.31

OB(O)[C@@H]1CCCS1:

1: H9-O1-B2-O3 -178°; O1-B2-O3-H10 0°; O1-B2-C4-C5 96° | 0.00
2: H9-O1-B2-O3 179°; O1-B2-O3-H10 -179°; O1-B2-C4-C5 -66° | 2.95
3: H9-O1-B2-O3 -4°; O1-B2-O3-H10 3°; O1-B2-C4-C5 20° | 5.33
4: H9-O1-B2-O3 5°; O1-B2-O3-H10 -3°; O1-B2-C4-C5 -163° | 5.51

OB(O)[C@@H]1CCCc2ccncc21:

1: H14-O1-B2-O3 179°; O1-B2-O3-H15 1°; O1-B2-C4-C5 138° | 0.00
2: H14-O1-B2-O3 -177°; O1-B2-O3-H15 179°; O1-B2-C4-C5 101° | 3.67

OB(O)[C@@H]1CCN[C@@H]2[C@@H]3NCCC[C@@H]3[C@H]21:

1: H16-O1-B2-O3 179°; O1-B2-O3-H17 0°; O1-B2-C4-C5 -85° | 0.00
2: H16-O1-B2-O3 -179°; O1-B2-O3-H17 179°; O1-B2-C4-C5 -32° | 1.28
3: H16-O1-B2-O3 0°; O1-B2-O3-H17 -1°; O1-B2-C4-C5 108° | 2.56
4: H16-O1-B2-O3 0°; O1-B2-O3-H17 1°; O1-B2-C4-C5 8° | 2.75
5: H16-O1-B2-O3 0°; O1-B2-O3-H17 -1°; O1-B2-C4-C5 -171° | 2.85

OB(O)C1CCNCC1:

1: H10-O1-B2-O3 179°; O1-B2-O3-H11 0°; O1-B2-C4-C5 2°; B2 on C4 equatorial | 0.00
2: H10-O1-B2-O3 -179°; O1-B2-O3-H11 179°; O1-B2-C4-C5 -150°; B2 on C4 equatorial | 3.09
3: H10-O1-B2-O3 0°; O1-B2-O3-H11 0°; O1-B2-C4-C5 167°; B2 on C4 equatorial | 3.87
4: H10-O1-B2-O3 1°; O1-B2-O3-H11 0°; O1-B2-C4-C5 106°; B2 on C4 equatorial | 4.02

OB(O)[C@@H]1CCNC[C@@H]1Cl:

1: H11-O1-B2-O3 2°; O1-B2-O3-H12 -177°; O1-B2-C4-C5 -29°; B2 on C4 axial; Cl10 on C9 equatorial | 0.00
2: H11-O1-B2-O3 -178°; O1-B2-O3-H12 3°; O1-B2-C4-C5 -1°; B2 on C4 equatorial; Cl10 on C9 axial | 0.22
3: H11-O1-B2-O3 -2°; O1-B2-O3-H12 175°; O1-B2-C4-C5 48°; B2 on C4 axial; Cl10 on C9 equatorial | 2.58
4: H11-O1-B2-O3 -1°; O1-B2-O3-H12 3°; O1-B2-C4-C5 -7°; B2 on C4 equatorial; Cl10 on C9 axial | 2.94